## Proton affinities (computed, gas phase, 298.15 K, ±0.4 kcal/mol)

### N=C(S)CC1CO1

| ion formed | atom | proton affinity (kcal/mol) |
| --- | --- | --- |
| [NH2+]=C(S)CC1CO1 | N | 223.1 |
| N=C([SH2+])CC1CO1 | S | 187.3 |

### COC(=O)CC(C)=O

| ion formed | atom | proton affinity (kcal/mol) |
| --- | --- | --- |
| COC(=[OH+])CC(C)=O | O | 209.4 |
| COC(=O)CC(C)=[OH+] | O | 209.3 |

### OCCN1CC1

| ion formed | atom | proton affinity (kcal/mol) |
| --- | --- | --- |
| OCC[NH+]1CC1 | N | 226.7 |